A distorted molecule, calculated positions (Å), displacements from the relaxed shape (Å), forces (eV/Å, ±0.009) and work on the way back, half of force times distance (eV). Atoms in the order of the SMILES, hydrogens last

CC#CC/C(=N\C)C(=O)O:

atom,x (Å),y (Å),z (Å),dx (Å),dy (Å),dz (Å),Fx (eV/Å),Fy (eV/Å),Fz (eV/Å),work (eV)
C1,-3.387,0.355,-0.429,0.015,-0.030,0.074,3.529,-0.032,-8.031,0.270
C2,-2.044,0.477,-0.071,0.012,-0.072,-0.108,12.267,3.464,6.128,0.382
C3,-0.781,0.863,0.501,0.169,0.173,0.004,-19.885,-4.460,-7.574,2.081
C4,0.339,0.992,1.120,-0.065,0.168,0.086,6.807,-1.627,1.796,0.281
C5,1.222,-0.131,0.639,-0.072,0.178,0.061,5.673,-2.541,-0.918,0.458
N6,1.816,-0.381,-0.485,0.147,0.197,0.120,-4.775,0.218,-1.406,0.414
C7,1.065,0.270,-1.697,-0.172,0.026,0.021,9.166,0.977,-0.234,0.778
C8,1.915,-1.223,1.691,0.113,0.034,0.044,3.535,0.010,-16.633,0.166
O9,1.478,-1.186,2.657,-0.072,-0.069,-0.156,-5.732,-0.052,17.450,1.153
O10,2.569,-2.349,1.148,0.016,-0.103,-0.022,-0.242,1.303,4.436,0.118
H11,-3.578,1.116,-1.384,-0.032,0.102,-0.004,0.578,-2.199,1.493,0.124
H12,-4.068,0.729,0.090,0.080,0.070,-0.149,-5.385,2.659,5.575,0.538
H13,-3.540,-0.654,-0.708,0.035,-0.004,0.085,-0.785,-0.895,-0.521,0.034
H14,0.454,0.902,2.177,0.072,0.086,0.055,-0.495,0.847,0.991,-0.046
H15,0.640,1.833,0.573,-0.201,0.060,-0.143,2.117,2.048,0.436,0.182
H16,1.057,1.320,-1.502,0.093,0.060,-0.071,-0.674,0.690,-0.149,0.005
H17,2.221,0.178,-2.494,0.190,-0.093,-0.036,-3.545,0.595,1.650,0.394
H18,0.355,-0.100,-2.331,-0.008,0.125,-0.160,-2.173,-1.656,-0.519,0.053
H19,2.524,-2.285,0.249,-0.062,-0.185,0.043,0.017,0.653,-3.970,0.146

Sum of the work: 7.533 eV. Energy above the relaxed shape: 8.346 eV